## Calculated reaction enthalpies from bond strengths (gas phase, 298.15 K, bond dissociation enthalpies in kJ/mol, from a machine-learned potential, ±2 kJ/mol)

COC(O)CCO + Cl (hydrogen chloride) -> COC(O)C(Cl)CO + [H][H] (hydrogen)
Broken: C-H in COC(O)CCO 426.4, Cl-H in Cl (hydrogen chloride) 431.1
Formed: C-Cl in COC(O)C(Cl)CO 357.5, H-H in [H][H] (hydrogen) 435.4
ΔH = 857.5 - 792.9 = 64.6 kJ/mol

CC(=O)NCC(=O)CC(=O)N=[N+]=[N-] + S (hydrogen sulfide) -> CC(=O)S + [N-]=[N+]=NC(=O)CC(=O)CN
Broken: C-N in CC(=O)NCC(=O)CC(=O)N=[N+]=[N-] 408.7, S-H in S (hydrogen sulfide) 380.5
Formed: C-S in CC(=O)S 310.1, N-H in [N-]=[N+]=NC(=O)CC(=O)CN 423.1
ΔH = 789.2 - 733.2 = 56.0 kJ/mol

Cc1oc(C(=O)O)cc1S(C)(=O)=O + CCl (chloromethane) -> CS(C)(=O)=O (dimethyl sulfone) + Cc1oc(C(=O)O)cc1Cl
Broken: S-C in Cc1oc(C(=O)O)cc1S(C)(=O)=O 371.8, C-Cl in CCl (chloromethane) 349.7
Formed: S-C in CS(C)(=O)=O (dimethyl sulfone) 302.3, C-Cl in Cc1oc(C(=O)O)cc1Cl 423.5
ΔH = 721.5 - 725.8 = -4.3 kJ/mol